Calculated conformers (gas phase, atoms numbered as in the SMILES, hydrogens last, ±0.1 kcal/mol)

**O=S(=O)(Nc1ccccc1)[C@H]1CCN[C@@H]1Oc1cccnn1**

| conformer | shape | relative energy (kcal/mol) |
| --- | --- | --- |
| 1 | O1-S2-N4-C5 -175°; S2-N4-C5-C6 -32°; O1-S2-C11-C12 -95°; N14-C15-O16-C17 158°; C15-O16-C17-C18 -173° | 0.00 |
| 2 | O1-S2-N4-C5 -176°; S2-N4-C5-C6 -26°; O1-S2-C11-C12 -82°; N14-C15-O16-C17 145°; C15-O16-C17-C18 -173° | 0.92 |
| 3 | O1-S2-N4-C5 168°; S2-N4-C5-C6 50°; O1-S2-C11-C12 -50°; N14-C15-O16-C17 73°; C15-O16-C17-C18 172° | 2.40 |
| 4 | O1-S2-N4-C5 -175°; S2-N4-C5-C6 160°; O1-S2-C11-C12 -66°; N14-C15-O16-C17 125°; C15-O16-C17-C18 -168°; hydrogen bond N4-H···N22 2.27 Å | 3.52 |
| 5 | O1-S2-N4-C5 168°; S2-N4-C5-C6 -132°; O1-S2-C11-C12 -49°; N14-C15-O16-C17 75°; C15-O16-C17-C18 180° | 4.18 |

**O=S(=O)(Nc1ccccc1)[C@H]1CCOC1**

| conformer | shape | relative energy (kcal/mol) |
| --- | --- | --- |
| 1 | O1-S2-N4-C5 -44°; S2-N4-C5-C6 -129°; O1-S2-C11-C12 56° | 0.00 |
| 2 | O1-S2-N4-C5 61°; S2-N4-C5-C6 126°; O1-S2-C11-C12 72° | 0.87 |
| 3 | O1-S2-N4-C5 169°; S2-N4-C5-C6 -124°; O1-S2-C11-C12 -43° | 0.94 |
| 4 | O1-S2-N4-C5 -62°; S2-N4-C5-C6 -131°; O1-S2-C11-C12 176° | 1.50 |
| 5 | O1-S2-N4-C5 55°; S2-N4-C5-C6 -58°; O1-S2-C11-C12 -42° | 2.65 |